**Heats of reaction (calculated, gas phase, 298.15 K, ±0.5 to 1 kcal/mol)**

| reaction | heat of reaction (kcal/mol) | Gibbs energy of reaction (kcal/mol) |
| --- | --- | --- |
| Nc1ccc2c(Cc3ccccc3)c[nH]c2c1 + nitric acid, O[N+](=O)[O-] = Nc1ccc2c(Cc3ccccc3)c([N+](=O)[O-])[nH]c2c1 + water, O | -31.9 | -30.0 |
| Nc1ccc2c(Cc3ccccc3)c[nH]c2c1 + nitric acid, O[N+](=O)[O-] = Nc1cc([N+](=O)[O-])c2c(Cc3ccccc3)c[nH]c2c1 + water, O | -29.3 | -27.1 |
| Nc1ccc2c(Cc3ccccc3)c[nH]c2c1 + methane, C = Cc1c[nH]c2cc(N)ccc12 + toluene, Cc1ccccc1 | 3.2 | -0.3 |
| Nc1ccc2c(Cc3ccccc3)c[nH]c2c1 + chlorine, ClCl = Nc1ccc2c(Cc3ccccc3)c(Cl)[nH]c2c1 + hydrogen chloride, Cl | -28.6 | -28.2 |
| CSN=CC=CO + water, O = CSN=CCC(O)O | -5.8 | 4.8 |
| CSN=CC=CO + hydrogen bromide, Br = CSN=CC(Br)CO | -4.2 | 6.1 |
| CSN=CC=CO + hydrogen bromide, Br = CSN=CCC(O)Br | -7.8 | 2.6 |
| CSN=CC=CO + hydrogen chloride, Cl = CSN=CC(Cl)CO | -1.6 | 8.6 |